## Vibrations, computed (isolated molecules, harmonic)

### N#CN1CC[C@H](CN)CC1=O, C7H11N3O

Frequencies (harmonic, cm-1): 54, 85, 131, 134, 163, 197, 221, 260, 323, 383, 412, 452, 493, 512, 582, 622, 665, 694, 817, 850, 902, 950, 975, 1012, 1023, 1076, 1105, 1138, 1164, 1177, 1196, 1244, 1264, 1295, 1303, 1317, 1335, 1358, 1385, 1416, 1432, 1442, 1468, 1499, 1515, 1529, 1664, 1780, 2297, 2987, 2998, 3032, 3036, 3046, 3061, 3112, 3112, 3119, 3509, 3596
Zero-point energy: 115.7 kcal/mol
Entropy at 298.15 K (vibrations below 60 cm^-1 counted as 60): 427.0 J/(mol K)
Rotational constants (GHz): 2.565, 0.639, 0.530

### N#CN1CC[C@H](Cc2ccccc2)CC1=O, C13H14N2O

Frequencies (harmonic, cm-1): 32, 37, 49, 74, 108, 143, 165, 203, 224, 241, 345, 361, 399, 411, 445, 468, 503, 509, 565, 588, 628, 631, 668, 694, 713, 763, 829, 833, 860, 875, 929, 948, 954, 988, 1007, 1019, 1025, 1049, 1057, 1077, 1113, 1138, 1146, 1173, 1182, 1199, 1200, 1235, 1245, 1262, 1294, 1301, 1319, 1332, 1352, 1354, 1369, 1394, 1413, 1442, 1466, 1487, 1493, 1494, 1528, 1534, 1633, 1654, 1780, 2296, 3010, 3028, 3031, 3037, 3045, 3075, 3099, 3113, 3114, 3166, 3169, 3187, 3197, 3209
Zero-point energy: 155.4 kcal/mol
Entropy at 298.15 K (vibrations below 60 cm^-1 counted as 60): 497.7 J/(mol K)
Rotational constants (GHz): 1.396, 0.236, 0.222

### N#CN1CC[C@H]([N+](=O)[O-])CC1=O, C6H7N3O3

Frequencies (harmonic, cm-1): 46, 58, 81, 148, 158, 214, 288, 333, 361, 403, 447, 489, 536, 566, 607, 641, 687, 710, 797, 874, 908, 924, 963, 1006, 1080, 1123, 1132, 1192, 1231, 1258, 1274, 1328, 1341, 1368, 1378, 1388, 1409, 1447, 1457, 1488, 1529, 1614, 1794, 2300, 3053, 3063, 3069, 3123, 3130, 3131, 3141
Zero-point energy: 88.8 kcal/mol
Entropy at 298.15 K (vibrations below 60 cm^-1 counted as 60): 426.4 J/(mol K)
Rotational constants (GHz): 1.780, 0.702, 0.637